Calculated enthalpies of isomers of C8H15FO3 (gas phase, 298.15 K, ±2 kJ/mol)

isomer                     relative enthalpy (kJ/mol)
CC(C)(C)COC(=O)OCCF        0.0
C[C@@H](CCCO)OC(=O)CCF     20.9
OCC(CO)[C@@H]1COCC[C@H]1F  93.9
COC(CCF)(CC(C)=O)OC        118.7